Calculated positions (Å), relaxed molecules. Atoms in the order of the SMILES, hydrogens last

**C#C[C@@H](C=O)/C=C\CF**

Bonds of each atom but hydrogen, with their lengths:
C1: C2 1.205, H10 1.062
C2: C1 1.205, C3 1.459
C3: C2 1.459, C4 1.528, C6 1.516, H11 1.091
C4: C3 1.528, O5 1.203, H12 1.103
O5: C4 1.203
C6: C3 1.516, C7 1.334, H13 1.081
C7: C6 1.334, C8 1.490, H14 1.083
C8: C7 1.490, F9 1.389, H15 1.089, H16 1.091
F9: C8 1.389

Double bonds: C4=O5, C6=C7
Triple bond: C1#C2

Angles: C1–C2–C3 177°, C2–C3–C4 110°, C2–C3–C6 112°, C4–C3–C6 108°, C3–C4–O5 123°, C3–C6–C7 124°, C6–C7–C8 126°, C7–C8–F9 109°

C1: at (0.773, -1.998, -2.657)
C2: at (0.659, -1.282, -1.695)
C3: at (0.510, -0.360, -0.574)
C4: at (0.864, 1.061, -1.010)
O5: at (1.448, 1.832, -0.294)
C6: at (-0.911, -0.336, -0.045)
C7: at (-1.255, 0.159, 1.145)
C8: at (-0.328, 0.753, 2.149)
F9: at (-0.730, 0.360, 3.419)
H10: at (0.879, -2.645, -3.493)
H11: at (1.205, -0.622, 0.225)
H12: at (0.515, 1.349, -2.016)
H13: at (-1.675, -0.712, -0.711)
H14: at (-2.299, 0.156, 1.432)
H15: at (0.706, 0.441, 2.008)
H16: at (-0.361, 1.843, 2.116)

**C=CC[C@@H]1CC[C@@H](B(O)O)C1=O**

Bonds of each atom but hydrogen, with their lengths:
C1: C2 1.333, H13 1.082, H14 1.080
C2: C1 1.333, C3 1.496, H15 1.086
C3: C2 1.496, C4 1.541, H16 1.093, H17 1.091
C4: C3 1.541, C5 1.532, C11 1.519, H18 1.091
C5: C4 1.532, C6 1.541, H19 1.091, H20 1.090
C6: C5 1.541, C7 1.532, H21 1.087, H22 1.089
C7: C6 1.532, B8 1.591, C11 1.508, H23 1.095
B8: C7 1.591, O9 1.359, O10 1.356
O9: B8 1.359, H24 0.961
O10: B8 1.356, H25 0.967
C11: C4 1.519, C7 1.508, O12 1.216
O12: C11 1.216

Double bonds: C1=C2, C11=O12

Angles: C1–C2–C3 124°, C2–C3–C4 114°, C3–C4–C5 115°, C3–C4–C11 110°, C5–C4–C11 104°, C4–C5–C6 106°, C5–C6–C7 105°, C6–C7–B8 117°, C6–C7–C11 106°, B8–C7–C11 109°, C7–B8–O9 119°, C7–B8–O10 121°, O9–B8–O10 120°, C4–C11–C7 110°, C4–C11–O12 125°, C7–C11–O12 125°

C1: at (-0.584, -1.938, 2.755)
C2: at (-1.029, -0.987, 1.934)
C3: at (-1.673, -1.254, 0.610)
C4: at (-0.897, -0.691, -0.596)
C5: at (0.559, -1.154, -0.703)
C6: at (1.406, -0.063, -0.020)
C7: at (0.635, 1.237, -0.269)
B8: at (1.105, 2.148, -1.486)
O9: at (2.378, 2.027, -1.947)
O10: at (0.266, 3.056, -2.044)
C11: at (-0.797, 0.822, -0.498)
O12: at (-1.730, 1.591, -0.628)
H13: at (-0.672, -2.985, 2.496)
H14: at (-0.131, -1.696, 3.705)
H15: at (-0.931, 0.053, 2.230)
H16: at (-2.671, -0.809, 0.592)
H17: at (-1.787, -2.330, 0.474)
H18: at (-1.476, -0.927, -1.490)
H19: at (0.840, -1.225, -1.755)
H20: at (0.715, -2.134, -0.253)
H21: at (2.416, -0.026, -0.421)
H22: at (1.474, -0.265, 1.048)
H23: at (0.647, 1.916, 0.590)
H24: at (2.555, 2.645, -2.661)
H25: at (-0.621, 2.992, -1.664)